**Calculated conformers of CC(=O)[C@H]1C[C@@H](C(F)(F)F)CO1 (isolated molecules, atoms numbered as in the SMILES, hydrogens last, ±0.4 kJ/mol)**

{"conformer": "1", "shape": "C1-C2-C4-C5 -140°; C5-C6-C7-F8 -66°", "delta_e_kj_per_mol": 0.0}
{"conformer": "2", "shape": "C1-C2-C4-C5 -148°; C5-C6-C7-F8 -64°", "delta_e_kj_per_mol": 0.7}
{"conformer": "3", "shape": "C1-C2-C4-C5 -95°; C5-C6-C7-F8 -64°", "delta_e_kj_per_mol": 1.5}
{"conformer": "4", "shape": "C1-C2-C4-C5 78°; C5-C6-C7-F8 -64°", "delta_e_kj_per_mol": 6.4}